# Reaction enthalpies from bond strengths (computed, isolated molecules, 298.15 K, bond dissociation enthalpies in kcal/mol, ±0.6 kcal/mol)

NC(=O)COC(=O)C(N)c1ccccc1 + N -> NN + NC(=O)COC(=O)Cc1ccccc1: ΔH 27.7 kcal/mol
  broken: N-C in NC(=O)COC(=O)C(N)c1ccccc1 72.1, N-H in N 107.2
  formed: N-N in NN 65.4, C-H in NC(=O)COC(=O)Cc1ccccc1 86.2

NC(Br)C(=O)OCC=O + [H][H] -> CC=O + NC(Br)C(=O)O: ΔH -20.5 kcal/mol
  broken: C-O in NC(Br)C(=O)OCC=O 83.0, H-H in [H][H] 104.1
  formed: C-H in CC=O 95.3, O-H in NC(Br)C(=O)O 112.3

NC(Br)C(=O)OCCc1ccccc1 + S -> NS + O=C(CBr)OCCc1ccccc1: ΔH 16.7 kcal/mol
  broken: N-C in NC(Br)C(=O)OCCc1ccccc1 85.7, S-H in S 90.9
  formed: N-S in NS 66.6, C-H in O=C(CBr)OCCc1ccccc1 93.3